Calculated interaction energies (isolated molecules, molecules kept rigid in the shapes that they have in contact, zero with the same shapes far apart, from a machine-learned potential, ±0.004 eV)

NCCF and CN(C)C, H···N

distance (Å),energy (eV)
1.75,-0.107
1.95,-0.231
2.15,-0.258
2.35,-0.243
2.55,-0.213
2.85,-0.164
3.15,-0.123
3.65,-0.075
4.15,-0.047
5.15,-0.021
6.15,-0.011
8.15,-0.004

CC(=O)P(C)C and Nc1ccccc1, C···C

distance (Å),energy (eV)
3.06,-0.175
3.26,-0.288
3.46,-0.314
3.66,-0.298
3.86,-0.266
4.16,-0.211
4.46,-0.162
4.96,-0.103
5.46,-0.067
6.46,-0.031
7.46,-0.017
9.46,-0.006

C[S@@](=O)C#[N+][O-] and O=c1cccc[nH]1, O···H

distance (Å),energy (eV)
1.48,-0.252
1.68,-0.540
1.88,-0.603
2.08,-0.569
2.28,-0.501
2.58,-0.390
2.88,-0.297
3.38,-0.190
3.88,-0.124
4.88,-0.060
5.88,-0.033
7.88,-0.014

C[C@@H](CCl)N=O and c1ccccc1, Cl···C

distance (Å),energy (eV)
3.31,-0.117
3.51,-0.200
3.71,-0.220
3.91,-0.208
4.11,-0.185
4.41,-0.145
4.71,-0.109
5.21,-0.067
5.71,-0.041
6.71,-0.017
7.71,-0.007
9.71,-0.002

CC(N)=O and NC(N)=O, O···H

distance (Å),energy (eV)
1.59,-0.326
1.79,-0.519
1.99,-0.563
2.19,-0.537
2.39,-0.481
2.69,-0.386
2.99,-0.299
3.49,-0.193
3.99,-0.127
4.99,-0.062
5.99,-0.034
7.99,-0.015

CC(=C=O)C[SiH3] and FC(F)F, C···C

distance (Å),energy (eV)
2.91,-0.063
3.11,-0.133
3.31,-0.148
3.51,-0.140
3.71,-0.123
4.01,-0.095
4.31,-0.072
4.81,-0.045
5.31,-0.029
6.31,-0.014
7.31,-0.008
9.31,-0.003